Interaction energies, calculated (gas phase, molecules kept rigid in the shapes that they have in contact, zero with the same shapes far apart, ±0.1 kcal/mol):

nitromethane (C[N+](=O)[O-]) and hydroxylamine (NO), N···O:

distance (Å): interaction energy (kcal/mol)
2.49: -2.6
2.69: -5.3
2.89: -5.9
3.09: -5.6
3.29: -4.9
3.59: -3.8
3.89: -2.9
4.39: -1.8
4.89: -1.2
5.89: -0.6
6.89: -0.3
8.89: -0.1

C[SiH2]CN and ethylene oxide (C1CO1), Si···C:

3.67: -2.6
3.87: -4.1
4.07: -4.5
4.27: -4.3
4.47: -3.8
4.77: -3.0
5.07: -2.3
5.57: -1.4
6.07: -0.9
7.07: -0.4
8.07: -0.2
10.07: -0.1

methylammonium (C[NH3+]) and butane (CCCC), H···C:

1.93: -5.0
2.13: -8.1
2.33: -8.8
2.53: -8.4
2.73: -7.5
3.03: -6.1
3.33: -4.8
3.83: -3.2
4.33: -2.1
5.33: -1.1
6.33: -0.6
8.33: -0.2

N#C[C@@H]1CS1 and tetrahydrofuran (C1CCOC1), C···O:

2.57: -3.0
2.77: -5.6
2.97: -6.1
3.17: -5.8
3.37: -5.1
3.67: -4.0
3.97: -3.1
4.47: -2.0
4.97: -1.3
5.97: -0.7
6.97: -0.4
8.97: -0.2

O[C@@H]1CS1 and dimethylamine (CNC), H···N:

1.38: -4.2
1.58: -11.2
1.78: -12.7
1.98: -11.9
2.18: -10.3
2.48: -7.7
2.78: -5.6
3.28: -3.2
3.78: -1.9
4.78: -0.8
5.78: -0.3
7.78: -0.1

C#CC(C)=O and ethane (CC), C···C:

3.05: -0.7
3.25: -1.8
3.45: -2.1
3.65: -1.9
3.85: -1.7
4.15: -1.2
4.45: -0.9
4.95: -0.5
5.45: -0.3
6.45: -0.1
7.45: -0.1
9.45: 0.0